**Conformers, computed (isolated molecules, atoms numbered as in the SMILES, hydrogens last, ±0.1 kcal/mol)**

CN(C)c1cc(/N=C/c2ccc3ocnc3c2)c2ccccc2c1

conformer,shape,relative energy (kcal/mol)
1,C1-N2-C4-C5 -176°; C5-C6-N7-C8 -48°; N7-C8-C9-C10 -1°,0.00
2,C1-N2-C4-C5 25°; C5-C6-N7-C8 -51°; N7-C8-C9-C10 -4°,0.20
3,C1-N2-C4-C5 175°; C5-C6-N7-C8 -48°; N7-C8-C9-C10 179°,0.44
4,C1-N2-C4-C5 35°; C5-C6-N7-C8 -49°; N7-C8-C9-C10 178°,0.60
5,C1-N2-C4-C5 -169°; C5-C6-N7-C8 -110°; N7-C8-C9-C10 2°,1.84

CN(C)c1cc(/N=C\c2ccc3ocnc3c2)c2ccccc2c1

conformer,shape,relative energy (kcal/mol)
1,C1-N2-C4-C5 26°; C5-C6-N7-C8 -67°; N7-C8-C9-C10 -33°,0.00
2,C1-N2-C4-C5 27°; C5-C6-N7-C8 74°; N7-C8-C9-C10 24°,0.14
3,C1-N2-C4-C5 171°; C5-C6-N7-C8 -69°; N7-C8-C9-C10 154°,0.33
4,C1-N2-C4-C5 27°; C5-C6-N7-C8 -77°; N7-C8-C9-C10 162°,0.39
5,C1-N2-C4-C5 24°; C5-C6-N7-C8 -103°; N7-C8-C9-C10 10°,0.54

COC(=O)N(C#N)c1cnnc(F)c1/N=N/c1nnns1

conformer,shape,relative energy (kcal/mol)
1,C1-O2-C3-O4 -4°; O2-C3-N5-C6 16°; C3-N5-C8-C9 -132°; C12-C14-N15-N16 40°; N15-N16-C17-N18 -35°,0.00
2,C1-O2-C3-O4 4°; O2-C3-N5-C6 -166°; C3-N5-C8-C9 -129°; C12-C14-N15-N16 40°; N15-N16-C17-N18 -174°,0.16
3,C1-O2-C3-O4 -4°; O2-C3-N5-C6 -170°; C3-N5-C8-C9 91°; C12-C14-N15-N16 -140°; N15-N16-C17-N18 -171°,0.44

C#CC[C@H]1NC(=O)[C@@H]1OC(C)=O

conformer,shape,relative energy (kcal/mol)
1,C2-C3-C4-N5 66°; C6-C8-O9-C10 -173°; C8-O9-C10-C11 -178°,0.00
2,C2-C3-C4-N5 65°; C6-C8-O9-C10 -173°; C8-O9-C10-C11 -179°,0.03
3,C2-C3-C4-N5 -51°; C6-C8-O9-C10 -171°; C8-O9-C10-C11 -177°,0.55
4,C2-C3-C4-N5 -54°; C6-C8-O9-C10 -44°; C8-O9-C10-C11 174°,1.92

N#CC[P@H]N

conformer,shape,relative energy (kcal/mol)
1,C2-C3-P4-N5 39°; C3-P4-N5-H9 101°,0.00
2,C2-C3-P4-N5 -70°; C3-P4-N5-H9 -40°,2.05
3,C2-C3-P4-N5 166°; C3-P4-N5-H9 148°,2.43
4,C2-C3-P4-N5 -74°; C3-P4-N5-H9 -68°,2.73

N#C[C@H](Br)CCc1ccc(F)cc1

conformer,shape,relative energy (kcal/mol)
1,C2-C3-C5-C6 -59°; C3-C5-C6-C7 -56°; C5-C6-C7-C8 -72°,0.00
2,C2-C3-C5-C6 -174°; C3-C5-C6-C7 57°; C5-C6-C7-C8 -106°,0.13
3,C2-C3-C5-C6 56°; C3-C5-C6-C7 180°; C5-C6-C7-C8 -87°,1.05
4,C2-C3-C5-C6 -173°; C3-C5-C6-C7 179°; C5-C6-C7-C8 -88°,1.53
5,C2-C3-C5-C6 69°; C3-C5-C6-C7 -60°; C5-C6-C7-C8 -70°,2.08